Computed conformers (gas phase, atoms numbered as in the SMILES, hydrogens last, ±0.1 kcal/mol):

O=[N+]([O-])[C@H]1CC[C@@H]([C@H]2CO2)C1

conformer	shape	relative energy (kcal/mol)
1	O1-N2-C4-C5 -90°; C6-C7-C8-C9 -144°	0.00
2	O1-N2-C4-C5 90°; C6-C7-C8-C9 83°	0.45
3	O1-N2-C4-C5 -57°; C6-C7-C8-C9 88°	0.55
4	O1-N2-C4-C5 -64°; C6-C7-C8-C9 -143°	0.60
5	O1-N2-C4-C5 -47°; C6-C7-C8-C9 -20°	0.78

O=[N+]([O-])[C@H]1CC[C@H](S)C1

conformer	shape	relative energy (kcal/mol)
1	O1-N2-C4-C5 -54°; C6-C7-S8-H16 58°	0.00
2	O1-N2-C4-C5 127°; C6-C7-S8-H16 -171°	0.05
3	O1-N2-C4-C5 -65°; C6-C7-S8-H16 176°	0.10
4	O1-N2-C4-C5 126°; C6-C7-S8-H16 -64°	0.86
5	O1-N2-C4-C5 -94°; C6-C7-S8-H16 -60°	0.93

O=[N+]([O-])[C@H]1CC[C@H]([SiH3])C1

conformer	shape	relative energy (kcal/mol)
1	O1-N2-C4-C5 -63°	0.00
2	O1-N2-C4-C5 -96°	0.50

O=[N+]([O-])[C@H]1CC[C@H](c2ccc(Cl)cc2)C1

conformer	shape	relative energy (kcal/mol)
1	O1-N2-C4-C5 112°; C6-C7-C8-C9 121°	0.00
2	O1-N2-C4-C5 -97°; C6-C7-C8-C9 -50°	0.60

O=[N+]([O-])[C@H]1CC[C@@H](c2ccco2)C1

conformer	shape	relative energy (kcal/mol)
1	O1-N2-C4-C5 135°; C6-C7-C8-C9 -119°	0.00
2	O1-N2-C4-C5 -72°; C6-C7-C8-C9 100°	0.13
3	O1-N2-C4-C5 127°; C6-C7-C8-C9 113°	0.16
4	O1-N2-C4-C5 -175°; C6-C7-C8-C9 -114°	0.84

nitrocyclopentane, O=[N+]([O-])C1CCCC1

conformer	shape	relative energy (kcal/mol)
1	O1-N2-C4-C5 -64°	0.00
2	O1-N2-C4-C5 -55°	0.74
3	O1-N2-C4-C5 -59°	0.82